Vibrations of COC[C@H]1C(=O)OC[C@@H]1F, C6H9FO3 (calculated, gas phase, harmonic)

Frequencies (harmonic, cm-1): 63, 77, 109, 128, 180, 217, 277, 303, 340, 406, 521, 571, 672, 749, 769, 853, 881, 941, 995, 1030, 1061, 1080, 1117, 1139, 1170, 1188, 1205, 1227, 1238, 1270, 1290, 1318, 1359, 1380, 1409, 1428, 1483, 1501, 1504, 1512, 1528, 1852, 2995, 3007, 3044, 3069, 3090, 3112, 3118, 3150, 3158
Zero-point energy: 95.9 kcal/mol
Entropy at 298.15 K (vibrations below 60 cm^-1 counted as 60): 409.1 J/(mol K)
Rotational constants (GHz): 1.799, 1.074, 0.886